Bond strengths, computed (isolated molecules, 298.15 K, some bonds left out, from a machine-learned potential, ±2 kJ/mol)

CS(=O)(=O)CC(=O)ON=C[SiH3]

| bond | radicals formed | bond dissociation enthalpy (kJ/mol) |
| --- | --- | --- |
| N-O | CS(=O)(=O)CC([O])=O + [N]=C[SiH3] | 210.6 |
| C-S | C[S](=O)=O + [CH2]C(=O)ON=C[SiH3] | 273.7 |
| C-O | CS(=O)(=O)C[C]=O + [O]N=C[SiH3] | 300.2 |
| C-S | [CH3] (methyl radical) + O=C(C[S](=O)=O)ON=C[SiH3] | 311.7 |
| Si-H | CS(=O)(=O)CC(=O)ON=C[SiH2] + [H] (hydrogen atom) | 377.0 |
| C-C | [CH2]S(C)(=O)=O + O=[C]ON=C[SiH3] | 380.6 |
| C-Si | [CH]=NOC(=O)CS(C)(=O)=O + [SiH3] | 381.1 |
| C-H | CS(=O)(=O)[CH]C(=O)ON=C[SiH3] + [H] (hydrogen atom) | 418.7 |
| C-H | [CH2]S(=O)(=O)CC(=O)ON=C[SiH3] + [H] (hydrogen atom) | 438.1 |

CS(=O)(=O)CC(=O)ON=Cc1ccc(C#N)cc1

| bond | radicals formed | bond dissociation enthalpy (kJ/mol) |
| --- | --- | --- |
| N-O | CS(=O)(=O)CC([O])=O + [N]=Cc1ccc(C#N)cc1 | 230.0 |
| C-S | C[S](=O)=O + [CH2]C(=O)ON=Cc1ccc(C#N)cc1 | 272.7 |
| C-O | CS(=O)(=O)C[C]=O + N#Cc1ccc(C=N[O])cc1 | 306.6 |
| C-S | [CH3] (methyl radical) + N#Cc1ccc(C=NOC(=O)C[S](=O)=O)cc1 | 311.4 |
| C-C | [CH2]S(C)(=O)=O + N#Cc1ccc(C=NO[C]=O)cc1 | 385.3 |
| C-H | CS(=O)(=O)[CH]C(=O)ON=Cc1ccc(C#N)cc1 + [H] (hydrogen atom) | 418.3 |
| C-H | [CH2]S(=O)(=O)CC(=O)ON=Cc1ccc(C#N)cc1 + [H] (hydrogen atom) | 438.1 |
| C-C | [CH]=NOC(=O)CS(C)(=O)=O + N#Cc1cc[c]cc1 | 470.8 |
| C-H | CS(=O)(=O)CC(=O)ON=Cc1[c]cc(C#N)cc1 + [H] (hydrogen atom) | 476.9 |
| C-H | CS(=O)(=O)CC(=O)ON=Cc1c[c]c(C#N)cc1 + [H] (hydrogen atom) | 480.5 |
| C-C | CS(=O)(=O)CC(=O)ON=Cc1cc[c]cc1 + [C]#N | 555.7 |

CS(=O)C=NOC(=O)CS(C)=O

| bond | radicals formed | bond dissociation enthalpy (kJ/mol) |
| --- | --- | --- |
| C-S | [CH2]C(=O)ON=CS(C)=O + C[S]=O | 213.6 |
| C-S | [CH3] (methyl radical) + CS(=O)CC(=O)ON=C[S]=O | 224.5 |
| C-S | CS(=O)C=NOC(=O)C[S]=O + [CH3] (methyl radical) | 238.5 |
| C-S | C[S]=O + [CH]=NOC(=O)CS(C)=O | 240.2 |
| C-O | CS(=O)C=N[O] + CS(=O)C[C]=O | 306.4 |
| C-C | CS(=O)C=NO[C]=O + [CH2]S(C)=O | 388.7 |
| C-H | CS(=O)[CH]C(=O)ON=CS(C)=O + [H] (hydrogen atom) | 410.8 |
| C-H | [CH2]S(=O)C=NOC(=O)CS(C)=O + [H] (hydrogen atom) | 432.2 |
| C-H | [CH2]S(=O)CC(=O)ON=CS(C)=O + [H] (hydrogen atom) | 434.5 |
| C-H | CS(=O)[C]=NOC(=O)CS(C)=O + [H] (hydrogen atom) | 438.1 |

CS(=O)C=NOC(=O)C[Si](C)(C)C

| bond | radicals formed | bond dissociation enthalpy (kJ/mol) |
| --- | --- | --- |
| C-S | [CH3] (methyl radical) + C[Si](C)(C)CC(=O)ON=C[S]=O | 213.5 |
| C-S | C[S]=O + [CH]=NOC(=O)C[Si](C)(C)C | 228.6 |
| C-O | CS(=O)C=N[O] + C[Si](C)(C)C[C]=O | 297.0 |
| C-Si | [CH2]C(=O)ON=CS(C)=O + C[Si](C)C | 382.8 |
| C-Si | C[Si](C)CC(=O)ON=CS(C)=O + [CH3] (methyl radical) | 390.1 |
| C-C | CS(=O)C=NO[C]=O + [CH2][Si](C)(C)C | 395.3 |
| C-H | CS(=O)C=NOC(=O)[CH][Si](C)(C)C + [H] (hydrogen atom) | 406.2 |
| C-H | [CH2][Si](C)(C)CC(=O)ON=CS(C)=O + [H] (hydrogen atom) | 424.3 |
| C-H | [CH2]S(=O)C=NOC(=O)C[Si](C)(C)C + [H] (hydrogen atom) | 424.7 |
| C-H | CS(=O)[C]=NOC(=O)C[Si](C)(C)C + [H] (hydrogen atom) | 428.0 |